# Bond lengths and angles of C=CCCSCC(N)=O (calculated, isolated molecules, atoms numbered as in the SMILES, hydrogens last)

bond	length (Å)
C1=C2	1.332
C2-C3	1.498
C3-C4	1.526
C4-S5	1.809
S5-C6	1.805
C6-C7	1.519
C7-N8	1.358
C7=O9	1.216
C1-H10	1.082
C1-H11	1.080
C2-H12	1.085
C3-H13	1.092
C3-H14	1.090
C4-H15	1.091
C4-H16	1.091
C6-H17	1.086
C6-H18	1.090
N8-H19	1.005
N8-H20	1.004

angle	value (degrees)
C1-C2-C3	123.9
C2-C3-C4	110.6
C3-C4-S5	114.6
C4-S5-C6	99.8
S5-C6-C7	114.1
C6-C7-N8	115.3
C6-C7-O9	121.3
N8-C7-O9	123.4